Computed bond dissociation enthalpies (gas phase, 298.15 K, from a machine-learned potential, ±0.6 kcal/mol):

**COC(=O)c1ccc(C(=O)OC)cc1**

| bond | radicals formed | bond dissociation enthalpy (kcal/mol) |
| --- | --- | --- |
| C-O | [CH3] + COC(=O)c1ccc(C([O])=O)cc1 | 88.1 |
| C-H | [CH2]OC(=O)c1ccc(C(=O)OC)cc1 + [H] | 99.3 |
| C-O | C[O] + COC(=O)c1ccc([C]=O)cc1 | 101.0 |
| C-C | CO[C]=O + COC(=O)c1cc[c]cc1 | 107.3 |
| C-H | COC(=O)c1[c]cc(C(=O)OC)cc1 + [H] | 114.0 |

**COC(=O)c1ccc(C(C)(C)C)cc1**

| bond | radicals formed | bond dissociation enthalpy (kcal/mol) |
| --- | --- | --- |
| C-C | COC(=O)c1ccc([C](C)C)cc1 + [CH3] | 75.0 |
| C-O | [CH3] + CC(C)(C)c1ccc(C([O])=O)cc1 | 87.2 |
| C-C | COC(=O)c1cc[c]cc1 + C[C](C)C | 98.7 |
| C-H | [CH2]OC(=O)c1ccc(C(C)(C)C)cc1 + [H] | 99.1 |
| C-O | C[O] + CC(C)(C)c1ccc([C]=O)cc1 | 100.3 |
| C-H | [CH2]C(C)(C)c1ccc(C(=O)OC)cc1 + [H] | 102.1 |
| C-C | CO[C]=O + CC(C)(C)c1cc[c]cc1 | 108.5 |
| C-H | COC(=O)c1c[c]c(C(C)(C)C)cc1 + [H] | 111.6 |
| C-H | COC(=O)c1[c]cc(C(C)(C)C)cc1 + [H] | 113.4 |

**COC(=O)c1ccc(C(C)=O)cc1**

| bond | radicals formed | bond dissociation enthalpy (kcal/mol) |
| --- | --- | --- |
| C-C | COC(=O)c1ccc([C]=O)cc1 + [CH3] | 85.4 |
| C-O | [CH3] + CC(=O)c1ccc(C([O])=O)cc1 | 88.2 |
| C-H | [CH2]C(=O)c1ccc(C(=O)OC)cc1 + [H] | 96.6 |
| C-C | COC(=O)c1cc[c]cc1 + C[C]=O | 97.4 |
| C-H | [CH2]OC(=O)c1ccc(C(C)=O)cc1 + [H] | 99.3 |
| C-O | C[O] + CC(=O)c1ccc([C]=O)cc1 | 101.1 |
| C-C | CO[C]=O + CC(=O)c1cc[c]cc1 | 107.4 |
| C-H | COC(=O)c1c[c]c(C(C)=O)cc1 + [H] | 112.1 |
| C-H | COC(=O)c1[c]cc(C(C)=O)cc1 + [H] | 114.0 |

**COC(=O)c1ccc(C(F)(F)F)cc1**

| bond | radicals formed | bond dissociation enthalpy (kcal/mol) |
| --- | --- | --- |
| C-O | [CH3] + [O]C(=O)c1ccc(C(F)(F)F)cc1 | 88.6 |
| C-H | [CH2]OC(=O)c1ccc(C(F)(F)F)cc1 + [H] | 99.4 |
| C-O | C[O] + O=[C]c1ccc(C(F)(F)F)cc1 | 101.3 |
| C-C | CO[C]=O + FC(F)(F)c1cc[c]cc1 | 107.4 |
| C-C | COC(=O)c1cc[c]cc1 + F[C](F)F | 109.9 |
| C-H | COC(=O)c1[c]cc(C(F)(F)F)cc1 + [H] | 114.3 |
| C-H | COC(=O)c1c[c]c(C(F)(F)F)cc1 + [H] | 114.4 |
| C-F | COC(=O)c1ccc([C](F)F)cc1 + [F] | 117.5 |

**COC(=O)c1ccc(C(F)F)cc1**

| bond | radicals formed | bond dissociation enthalpy (kcal/mol) |
| --- | --- | --- |
| C-O | [CH3] + [O]C(=O)c1ccc(C(F)F)cc1 | 88.2 |
| C-H | COC(=O)c1ccc([C](F)F)cc1 + [H] | 92.1 |
| C-H | [CH2]OC(=O)c1ccc(C(F)F)cc1 + [H] | 99.3 |
| C-O | C[O] + O=[C]c1ccc(C(F)F)cc1 | 101.0 |
| C-C | COC(=O)c1cc[c]cc1 + F[CH]F | 105.5 |
| C-F | COC(=O)c1ccc([CH]F)cc1 + [F] | 106.4 |
| C-C | CO[C]=O + FC(F)c1cc[c]cc1 | 107.5 |
| C-H | COC(=O)c1c[c]c(C(F)F)cc1 + [H] | 113.5 |
| C-H | COC(=O)c1[c]cc(C(F)F)cc1 + [H] | 114.1 |

**COC(=O)c1ccc(C)cc1**

| bond | radicals formed | bond dissociation enthalpy (kcal/mol) |
| --- | --- | --- |
| C-O | [CH3] + Cc1ccc(C([O])=O)cc1 | 87.3 |
| C-H | [CH2]c1ccc(C(=O)OC)cc1 + [H] | 89.0 |
| C-H | [CH2]OC(=O)c1ccc(C)cc1 + [H] | 99.1 |
| C-O | C[O] + Cc1ccc([C]=O)cc1 | 100.3 |
| C-C | COC(=O)c1cc[c]cc1 + [CH3] | 103.7 |
| C-C | CO[C]=O + Cc1cc[c]cc1 | 108.4 |
| C-H | COC(=O)c1c[c]c(C)cc1 + [H] | 112.8 |
| C-H | COC(=O)c1[c]cc(C)cc1 + [H] | 113.5 |